Calculated isomers (isolated molecules, 298.15 K)

C12H13NO3 (±0.3 kcal/mol):

| isomer | relative enthalpy (kcal/mol) |
| --- | --- |
| C=C[C@@H](O/C=C/Cc1ccccc1)[N+](=O)[O-] | 0.0 |
| C=C[C@@H](O/C=C\Cc1ccccc1)[N+](=O)[O-] | 0.2 |

C11H15N3 (±0.2 kcal/mol):

| isomer | relative enthalpy (kcal/mol) |
| --- | --- |
| c1ncc2c(n1)CC[C@@H]1NC[C@H]1CC2 | 0.0 |
| c1ncc2c(n1)CC[C@@H]1NC[C@@H]1CC2 | 4.5 |

C8H13NO4 (±0.6 kcal/mol):

| isomer | relative enthalpy (kcal/mol) |
| --- | --- |
| CC(=O)OC1CCN(C(=O)O)CC1 | 0.0 |
| COC(=O)[C@@H]1CCCCN1C(=O)O | 5.4 |
| COC(=O)N1CCC(C(=O)O)CC1 | 6.2 |
| CC(=O)NC[C@@H](CC=O)CC(=O)O | 11.6 |
| CC(=O)NC[C@@H](C)OC(=O)CC=O | 17.7 |
| CC(=O)OCNC(=O)OCC1CC1 | 28.8 |
| COC(=O)CC(=O)/C=C(\O)N(C)C | 29.1 |
| CO/C(CC(C)=O)=N/COC(C)=O | 36.1 |
| CC(C)/C=N/OC(=O)CCC(=O)O | 45.6 |
| COC(=O)[C@@H]1CCC[C@@H](/C=N\O)O1 | 72.0 |
| COC(=O)[C@H]1CC[C@H]([N+](=O)[O-])CC1 | 77.5 |
| CC(C)(C)C(=O)CCC(=O)[N+](=O)[O-] | 92.0 |

C9H14S (±0.2 kcal/mol):

| isomer | relative enthalpy (kcal/mol) |
| --- | --- |
| C#C[C@@H]1CCC[C@@H](SC)C1 | 0.0 |
| C#C[C@@H]1CCC[C@H](SC)C1 | 0.0 |

C13H21N3O3S2 (±0.9 kcal/mol):

| isomer | relative enthalpy (kcal/mol) |
| --- | --- |
| CS(=O)(=O)c1cc(O)cn1CN[C@@H]1CNC[C@@H]2CSC[C@H]21 | 0.0 |
| CCO[C@@]1(S(C)(=O)=O)CC[C@](S)(C(C)C)c2nncnc21 | 10.5 |
| CSCC(C)(C)[C@@H]1Oc2nnsc2[C@@H](C(C)=O)C[C@H]1NO | 35.2 |

C10H10F2S (±0.6 kcal/mol):

| isomer | relative enthalpy (kcal/mol) |
| --- | --- |
| FC(F)[C@@H]1SCCc2ccccc21 | 0.0 |
| FC(F)[C@@H]1CCC=C1c1cccs1 | 11.8 |
| CSc1cccc(/C=C/C(F)F)c1 | 15.0 |
| CSc1ccc2c(c1)[C@@H](C(F)F)C2 | 26.0 |
| FC(F)/C(=C/c1cccs1)C1CC1 | 38.3 |
| FC(F)/C=C/[C@@H]1C[C@@H]1c1cccs1 | 39.2 |

C17H30N2OSi (±0.9 kcal/mol):

| isomer | relative enthalpy (kcal/mol) |
| --- | --- |
| CO[C@@H]1CC[C@H](C[C@H](Cc2cccnc2)[Si](C)(C)C)NC1 | 0.0 |
| C[Si](C)(C)[C@@]12CCCCC[C@]1(COc1cc[nH]n1)CCC2 | 9.0 |

C9H12O4 (±0.2 kcal/mol):

| isomer | relative enthalpy (kcal/mol) |
| --- | --- |
| C=C[C@@H](O/C=C/C(C)=O)C(=O)OC | 0.0 |
| C=C[C@@H](O/C=C\C(C)=O)C(=O)OC | 2.3 |